Heart of single atoms of Na, Na20, calculated

Start (Å):
Na -0.11 2.57 0.01
Na 1.08 4.67 -0.06
Na 3.20 5.72 0.04
Na 5.46 5.70 0.03
Na 7.33 4.12 0.06
Na 7.83 1.85 0.07
Na 7.18 -0.34 0.05
Na 5.63 -2.28 -0.06
Na 3.87 -3.92 0.08
Na 2.00 -5.56 -0.07
Na 0.44 -7.40 0.06
Na -2.11 -5.57 0.05
Na -3.90 -3.78 0.04
Na -5.62 -2.21 0.04
Na -7.17 -0.39 0.08
Na -7.89 1.77 0.02
Na -7.25 4.14 0.07
Na -5.48 5.56 -0.06
Na -3.07 5.71 -0.12
Na -1.09 4.62 -0.07

Relaxed: Na20
Energy released: 415 kcal/mol, ±2%

Relaxed positions (Å):
Na (-0.93, 0.68, 3.24); Na (1.44, 0.89, 0.46); Na (-0.63, 3.69, 1.00); Na (2.67, 4.10, -0.29); Na (3.51, 1.05, -2.40); Na (2.02, 2.74, 3.47); Na (4.62, 1.23, 1.23); Na (2.38, -0.77, 3.49); Na (3.26, -2.04, -0.23); Na (-0.05, -2.25, 1.05); Na (0.84, -4.27, -1.91); Na (-2.48, -2.56, -1.65); Na (-3.51, -1.45, 1.86); Na (0.61, -0.97, -2.78); Na (-1.71, 0.58, -0.42); Na (-3.88, 2.24, 1.82); Na (-4.93, 0.28, -1.17); Na (-3.06, 3.50, -1.69); Na (-0.14, 5.78, -2.01); Na (0.29, 2.49, -2.82)

Heated to 2200 K, 1.5 ps at each temperature: Na17, Na2 and Na

* * *

Spider of single atoms of H and Li, H19Li19

Start (Å):
Li 0.93 1.21 -0.03
H -0.38 1.49 -0.09
Li -1.31 0.60 -0.04
H -1.31 -0.65 0.07
Li -0.25 -1.39 0.13
H 0.81 -1.24 0.02
Li 2.78 1.23 0.76
H 3.88 1.61 1.18
Li 4.71 2.01 0.14
H 5.70 2.27 -0.98
Li 1.06 2.70 0.62
H 1.53 3.93 1.18
Li 1.98 4.75 0.09
H 2.23 5.68 -0.94
Li -1.08 2.75 0.75
H -1.69 3.87 1.25
Li -2.04 4.70 0.12
H -2.31 5.68 -0.96
Li -2.79 1.08 0.67
H -3.88 1.58 1.16
Li -4.73 1.90 0.06
H -5.77 2.47 -1.09
Li -2.77 -1.19 0.68
H -3.91 -1.65 1.20
Li -4.77 -1.97 0.10
H -5.69 -2.41 -1.03
Li -1.11 -2.79 0.70
H -1.54 -3.87 1.21
Li -2.03 -4.77 -0.02
H -2.19 -5.74 -1.08
Li 1.14 -2.72 0.73
H 1.54 -3.94 1.20
Li 2.09 -4.76 0.17
H 2.35 -5.63 -1.02
Li 2.65 -1.23 0.74
H 3.88 -1.59 1.17
Li 4.67 -1.97 0.08
H 5.68 -2.37 -1.04

Relaxed: H13Li19 and 3 H2
Energy released: 38.5 eV, ±2%

Relaxed positions (Å):
Li (2.42, 1.78, -1.14); H (-0.33, 2.13, 1.34); Li (-0.81, 1.04, -0.08); H (-1.23, -0.64, 0.65); Li (0.04, -1.77, 0.13); H (1.29, -2.05, 1.34); Li (4.44, 0.21, 1.55); H (5.42, 1.64, 0.98); Li (5.46, 1.33, -0.77); H (3.68, -2.99, -1.49); Li (1.40, 2.25, 1.30); H (2.85, 1.15, 2.01); Li (3.84, 2.50, 1.14); H (2.50, 3.13, 0.15); Li (-1.83, 3.08, 1.28); H (-3.52, 3.64, 1.83); Li (-4.30, 3.37, 0.23); H (-4.42, 4.87, -1.08); Li (-4.24, 2.06, 2.20); H (-5.23, 1.73, 0.60); Li (-3.85, 0.98, -0.63); H (-4.82, 5.17, -0.54); Li (-2.62, -0.16, 1.61); H (-4.05, 0.33, 2.59); Li (-5.16, -0.04, 1.22); H (-3.97, -0.76, 0.05); Li (-2.37, -1.42, -0.60); H (-1.16, -2.65, -1.04); Li (-0.59, -4.21, -1.45); H (-0.52, -4.41, -3.53); Li (2.87, -2.88, 1.30); H (3.08, -4.52, 0.86); Li (1.74, -5.30, 0.23); H (-0.78, -3.71, -3.47); Li (2.02, -0.42, 1.30); H (3.77, -1.30, 0.89); Li (3.48, -0.91, -0.93); H (3.52, -2.63, -2.14)

Heated to 2200 K, 1.5 ps at each temperature: H3Li5, H4Li4, H2Li4, HLi3, H2Li and 6 other small pieces